Computed forces (±0.009 eV/Å), one bond to hydrogen stretched or pressed. Atoms in the order of the SMILES, hydrogens last

molecule                             bond    relaxed length (Å)  length (Å)  force on H, away from its neighbour (eV/Å)  energy above the relaxed shape (eV)
NCC(=O)O/N=C\c1ccc([N+](=O)[O-])cc1  N1–H18  1.011               1.111       -3.198                                      0.178